Conformers, calculated (gas phase, atoms numbered as in the SMILES, hydrogens last, ±0.004 eV):

**C#CCNC(=O)CC(=O)O**

conformer,shape,energy above the lowest (eV)
1,C2-C3-N4-C5 160°; C3-N4-C5-O6 -2°; N4-C5-C7-C8 -22°; C5-C7-C8-O9 23°; C7-C8-O10-H17 -178°; hydrogen bond N4-H···O9 1.97 Å,0.000
2,C2-C3-N4-C5 179°; C3-N4-C5-O6 1°; N4-C5-C7-C8 -145°; C5-C7-C8-O9 152°; C7-C8-O10-H17 9°; hydrogen bond O10-H···O6 1.73 Å,0.002
3,C2-C3-N4-C5 -104°; C3-N4-C5-O6 -5°; N4-C5-C7-C8 -19°; C5-C7-C8-O9 18°; C7-C8-O10-H17 -178°; hydrogen bond N4-H···O9 1.94 Å,0.006
4,C2-C3-N4-C5 -126°; C3-N4-C5-O6 -5°; N4-C5-C7-C8 -29°; C5-C7-C8-O9 38°; C7-C8-O10-H17 -178°; hydrogen bond N4-H···O9 1.98 Å,0.007
5,C2-C3-N4-C5 -105°; C3-N4-C5-O6 -7°; N4-C5-C7-C8 178°; C5-C7-C8-O9 -179°; C7-C8-O10-H17 0°; hydrogen bond O10-H···O6 1.68 Å,0.040

**C#CCNC(=O)CC(C)=O**

conformer,shape,energy above the lowest (eV)
1,C2-C3-N4-C5 172°; C3-N4-C5-O6 -4°; N4-C5-C7-C8 -34°; C5-C7-C8-C9 -150°; hydrogen bond N4-H···O10 1.97 Å,0.000
2,C2-C3-N4-C5 -107°; C3-N4-C5-O6 -7°; N4-C5-C7-C8 -39°; C5-C7-C8-C9 -140°; hydrogen bond N4-H···O10 1.97 Å,0.005

**C#CCNC(=O)CC(F)(F)F**

conformer,shape,energy above the lowest (eV)
1,C2-C3-N4-C5 178°; C3-N4-C5-O6 -3°; N4-C5-C7-C8 -49°; C5-C7-C8-F9 -53°,0.000
2,C2-C3-N4-C5 124°; C3-N4-C5-O6 1°; N4-C5-C7-C8 -50°; C5-C7-C8-F9 -172°,0.013
3,C2-C3-N4-C5 -118°; C3-N4-C5-O6 -7°; N4-C5-C7-C8 -51°; C5-C7-C8-F9 -52°,0.017
4,C2-C3-N4-C5 -70°; C3-N4-C5-O6 167°; N4-C5-C7-C8 -87°; C5-C7-C8-F9 -175°,0.151

**C#CCNC(=O)CCC(C)=O**

conformer,shape,energy above the lowest (eV)
1,C2-C3-N4-C5 -90°; C3-N4-C5-O6 -12°; N4-C5-C7-C8 -91°; C5-C7-C8-C9 77°; C7-C8-C9-C10 -171°; hydrogen bond N4-H···O11 2.13 Å,0.000
2,C2-C3-N4-C5 -177°; C3-N4-C5-O6 8°; N4-C5-C7-C8 141°; C5-C7-C8-C9 -66°; C7-C8-C9-C10 173°,0.014
3,C2-C3-N4-C5 169°; C3-N4-C5-O6 -7°; N4-C5-C7-C8 -146°; C5-C7-C8-C9 65°; C7-C8-C9-C10 -168°,0.014
4,C2-C3-N4-C5 -162°; C3-N4-C5-O6 5°; N4-C5-C7-C8 97°; C5-C7-C8-C9 -76°; C7-C8-C9-C10 174°; hydrogen bond N4-H···O11 2.26 Å,0.019
5,C2-C3-N4-C5 -178°; C3-N4-C5-O6 5°; N4-C5-C7-C8 93°; C5-C7-C8-C9 -77°; C7-C8-C9-C10 176°; hydrogen bond N4-H···O11 2.18 Å,0.020